Calculated conformers (isolated molecules, atoms numbered as in the SMILES, hydrogens last, from a machine-learned potential, ±0.4 kJ/mol):

**O=C(O)N(Cl)[C@H]1CO1**

conformer: shape | ΔE (kJ/mol)
1: O1-C2-O3-H9 0°; O1-C2-N4-Cl5 -164°; C2-N4-C6-C7 68° | 0.00
2: O1-C2-O3-H9 1°; O1-C2-N4-Cl5 15°; C2-N4-C6-C7 75° | 3.10
3: O1-C2-O3-H9 1°; O1-C2-N4-Cl5 163°; C2-N4-C6-C7 -160° | 4.91
4: O1-C2-O3-H9 -1°; O1-C2-N4-Cl5 -9°; C2-N4-C6-C7 -156° | 6.11
5: O1-C2-O3-H9 179°; O1-C2-N4-Cl5 -159°; C2-N4-C6-C7 78° | 9.50

12
O=C(O)N(Cl)[C@H]1CO1 conformer 1, 0.00 kJ/mol
O -0.304 -0.629 1.701
C 0.690 -0.651 1.018
O 1.884 -1.093 1.429
N 0.728 -0.163 -0.272
Cl 2.019 -0.592 -1.296
C -0.499 0.071 -0.966
C -1.361 1.139 -0.489
O -0.558 1.288 -1.669
H 1.751 -1.371 2.342
H -0.892 -0.785 -1.501
H -1.033 1.717 0.362
H -2.426 1.068 -0.659

12
O=C(O)N(Cl)[C@H]1CO1 conformer 2, 3.10 kJ/mol
O -0.288 2.266 1.517
C -0.128 1.182 1.031
O 0.092 0.054 1.742
N -0.186 0.890 -0.320
Cl -0.105 2.246 -1.342
C 0.414 -0.281 -0.883
C -0.238 -1.563 -0.664
O -0.324 -0.880 -1.919
H 0.075 0.336 2.663
H 1.480 -0.208 -1.069
H 0.361 -2.463 -0.665
H -1.153 -1.579 -0.091

12
O=C(O)N(Cl)[C@H]1CO1 conformer 3, 4.91 kJ/mol
O -0.831 -0.640 -1.946
C -0.465 0.413 -1.490
O -0.494 1.584 -2.138
N -0.004 0.528 -0.196
Cl 0.891 1.905 0.254
C 0.283 -0.694 0.494
C 0.333 -0.680 1.948
O -0.779 -1.242 1.243
H -0.866 1.386 -3.005
H 0.842 -1.414 -0.089
H 0.123 0.247 2.464
H 0.967 -1.392 2.459

12
O=C(O)N(Cl)[C@H]1CO1 conformer 4, 6.11 kJ/mol
O 1.345 -2.495 0.037
C 0.532 -1.633 0.222
O -0.640 -1.799 0.868
N 0.629 -0.327 -0.204
Cl 2.123 0.130 -0.851
C -0.268 0.691 0.243
C -0.480 1.866 -0.590
O -1.467 0.835 -0.490
H -0.670 -2.731 1.109
H -0.393 0.738 1.317
H 0.026 1.921 -1.544
H -0.738 2.804 -0.117

**NC(=O)c1snnc1CC(=O)[C@@H]1CC[C@H](CCO)CC1**

1: H21-N1-C2-O3 6°; N1-C2-C4-S5 157°; N7-C8-C9-C10 -91°; C8-C9-C10-O11 -84°; C9-C10-C12-C13 -165°; hydrogen bond N1-H···O11 1.92 Å | 0.00
2: H21-N1-C2-O3 5°; N1-C2-C4-S5 156°; N7-C8-C9-C10 -90°; C8-C9-C10-O11 -85°; C9-C10-C12-C13 -165°; hydrogen bond N1-H···O11 1.93 Å | 4.96
3: H21-N1-C2-O3 5°; N1-C2-C4-S5 163°; N7-C8-C9-C10 -95°; C8-C9-C10-O11 -101°; C9-C10-C12-C13 -111°; hydrogen bond N1-H···O11 1.95 Å | 5.41
4: H21-N1-C2-O3 159°; N1-C2-C4-S5 -32°; N7-C8-C9-C10 120°; C8-C9-C10-O11 -5°; C9-C10-C12-C13 -96° | 6.82
5: H21-N1-C2-O3 9°; N1-C2-C4-S5 -26°; N7-C8-C9-C10 128°; C8-C9-C10-O11 -25°; C9-C10-C12-C13 -173°; C10 on C12 equatorial; C16 on C15 axial | 9.73

**NC(=O)c1snnc1CC(=O)[C@@H]1CC[C@@H](CCO)CC1**

1: H21-N1-C2-O3 163°; N1-C2-C4-S5 158°; N7-C8-C9-C10 -91°; C8-C9-C10-O11 -86°; C9-C10-C12-C13 -159°; C10 on C12 equatorial; C16 on C15 equatorial; hydrogen bond N1-H···O11 1.92 Å | 0.00
2: H21-N1-C2-O3 7°; N1-C2-C4-S5 155°; N7-C8-C9-C10 -94°; C8-C9-C10-O11 -64°; C9-C10-C12-C13 -72°; C10 on C12 equatorial; C16 on C15 equatorial; hydrogen bond N1-H···O11 1.89 Å | 0.24
3: H21-N1-C2-O3 163°; N1-C2-C4-S5 158°; N7-C8-C9-C10 -91°; C8-C9-C10-O11 -86°; C9-C10-C12-C13 -159°; C10 on C12 equatorial; C16 on C15 equatorial; hydrogen bond N1-H···O11 1.93 Å | 2.28
4: H21-N1-C2-O3 -7°; N1-C2-C4-S5 -156°; N7-C8-C9-C10 93°; C8-C9-C10-O11 67°; C9-C10-C12-C13 63°; C10 on C12 equatorial; C16 on C15 equatorial; hydrogen bond N1-H···O11 1.89 Å | 2.96
5: H21-N1-C2-O3 -163°; N1-C2-C4-S5 -156°; N7-C8-C9-C10 90°; C8-C9-C10-O11 84°; C9-C10-C12-C13 -79°; C10 on C12 equatorial; C16 on C15 equatorial; hydrogen bond N1-H···O11 1.93 Å | 6.73

**C=CC[C@H]1C[C@H]1[S@](C)=O**

1: C1-C2-C3-C4 -118°; C2-C3-C4-C5 -153°; C5-C6-S7-C8 -92° | 0.00
2: C1-C2-C3-C4 121°; C2-C3-C4-C5 84°; C5-C6-S7-C8 -92° | 3.40
3: C1-C2-C3-C4 -4°; C2-C3-C4-C5 85°; C5-C6-S7-C8 -94° | 3.45
4: C1-C2-C3-C4 4°; C2-C3-C4-C5 -168°; C5-C6-S7-C8 146° | 3.76
5: C1-C2-C3-C4 11°; C2-C3-C4-C5 -155°; C5-C6-S7-C8 -81° | 4.93

**C=CC[C@H]1C[C@@H]1[S@@](C)=O**

1: C1-C2-C3-C4 118°; C2-C3-C4-C5 -152°; C5-C6-S7-C8 -149° | 0.00
2: C1-C2-C3-C4 -116°; C2-C3-C4-C5 -151°; C5-C6-S7-C8 -146° | 0.89
3: C1-C2-C3-C4 8°; C2-C3-C4-C5 -152°; C5-C6-S7-C8 94° | 1.77
4: C1-C2-C3-C4 -2°; C2-C3-C4-C5 84°; C5-C6-S7-C8 -147° | 2.15
5: C1-C2-C3-C4 120°; C2-C3-C4-C5 83°; C5-C6-S7-C8 -147° | 2.51

**COC(=O)CC(=O)C[C@H](O)S**

1: C1-O2-C3-O4 3°; O2-C3-C5-C6 98°; C3-C5-C6-O7 -116°; C5-C6-C8-C9 -134°; C6-C8-C9-O10 -170° | 0.00
2: C1-O2-C3-O4 0°; O2-C3-C5-C6 178°; C3-C5-C6-O7 -122°; C5-C6-C8-C9 150°; C6-C8-C9-O10 65°; hydrogen bond O10-H···O7 2.04 Å | 0.28
3: C1-O2-C3-O4 0°; O2-C3-C5-C6 177°; C3-C5-C6-O7 -118°; C5-C6-C8-C9 105°; C6-C8-C9-O10 -60° | 0.85
4: C1-O2-C3-O4 1°; O2-C3-C5-C6 174°; C3-C5-C6-O7 -104°; C5-C6-C8-C9 -172°; C6-C8-C9-O10 -61°; hydrogen bond O10-H···O7 2.08 Å | 2.24
5: C1-O2-C3-O4 0°; O2-C3-C5-C6 166°; C3-C5-C6-O7 -104°; C5-C6-C8-C9 -174°; C6-C8-C9-O10 -61°; hydrogen bond O10-H···O7 2.09 Å | 2.30